**Bond strengths, calculated (gas phase, 298.15 K, some bonds left out, machine-learned potential, ±1.9 kJ/mol)**

**N#Cc1cc(S)[nH]n1**

| bond | radicals formed | bond dissociation enthalpy (kJ/mol) |
| --- | --- | --- |
| S-H | N#Cc1cc([S])[nH]n1 + [H] | 325 |
| C-S | N#Cc1c[c][nH]n1 + [SH] | 396 |
| N-H | N#CC1=N[N]C(S)=C1 + [H] | 414 |
| C-H | N#Cc1[c]c(S)[nH]n1 + [H] | 513 |
| C-C | [C]#N + Sc1c[c]n[nH]1 | 569 |

**CC(=O)OCOC=O**

| bond | radicals formed | bond dissociation enthalpy (kJ/mol) |
| --- | --- | --- |
| C-O | CC([O])=O + [CH2]OC=O | 374 |
| C-O | [CH2]OC(C)=O + [O]C=O | 385 |
| C-C | [CH3] + O=[C]OCOC=O | 398 |
| C-O | CC(=O)OC[O] + [CH]=O | 401 |
| C-O | C[C]=O + [O]COC=O | 403 |
| C-H | [CH2]C(=O)OCOC=O + [H] | 412 |
| C-H | CC(=O)OCO[C]=O + [H] | 414 |
| C-H | CC(=O)O[CH]OC=O + [H] | 421 |

**C#CC=CCCO**

| bond | radicals formed | bond dissociation enthalpy (kJ/mol) |
| --- | --- | --- |
| C-C | C#CC=C[CH2] + [CH2]O | 288 |
| C-H | C#CC=C[CH]CO + [H] | 349 |
| C-H | C#CC=CC[CH]O + [H] | 396 |
| C-O | C#CC=CC[CH2] + [OH] | 398 |
| C-H | C#C[C]=CCCO + [H] | 427 |
| C-C | [CH]=CC#C + [CH2]CO | 437 |
| O-H | C#CC=CCC[O] + [H] | 441 |
| C-H | C#CC=[C]CCO + [H] | 459 |
| C-H | [C]#CC=CCCO + [H] | 544 |
| C-C | [C]#C + [CH]=CCCO | 579 |

**COCCBC(C)=O**

| bond | radicals formed | bond dissociation enthalpy (kJ/mol) |
| --- | --- | --- |
| C-C | COCCB[C]=O + [CH3] | 237 |
| C-C | [CH2]OC + [CH2]BC(C)=O | 337 |
| C-O | [CH3] + CC(=O)BCC[O] | 353 |
| C-O | C[O] + [CH2]CBC(C)=O | 367 |
| C-H | CO[CH]CBC(C)=O + [H] | 368 |
| C-B | [BH]CCOC + C[C]=O | 381 |
| C-H | COC[CH]BC(C)=O + [H] | 386 |
| C-H | [CH2]C(=O)BCCOC + [H] | 402 |
| C-H | [CH2]OCCBC(C)=O + [H] | 404 |

**CNCC1(F)CS1**

| bond | radicals formed | bond dissociation enthalpy (kJ/mol) |
| --- | --- | --- |
| C-N | [CH3] + [NH]CC1(F)CS1 | 348 |
| C-C | [CH2]NC + F[C]1CS1 | 373 |
| C-H | CN[CH]C1(F)CS1 + [H] | 380 |
| C-H | [CH2]NCC1(F)CS1 + [H] | 388 |
| N-H | C[N]CC1(F)CS1 + [H] | 400 |
| C-H | CNCC1(F)[CH]S1 + [H] | 420 |
| C-F | CNC[C]1CS1 + [F] | 480 |

**CCC(O)C[N+](=O)[O-]**

| bond | radicals formed | bond dissociation enthalpy (kJ/mol) |
| --- | --- | --- |
| C-N | [CH2]C(O)CC + O=[N+][O-] | 266 |
| C-C | [CH2]C + O=[N+]([O-])C[CH]O | 359 |
| C-C | CC[CH]O + [CH2][N+](=O)[O-] | 373 |
| C-C | [CH3] + [CH2]C(O)C[N+](=O)[O-] | 381 |
| C-H | CC[C](O)C[N+](=O)[O-] + [H] | 393 |
| C-O | CC[CH]C[N+](=O)[O-] + [OH] | 404 |
| C-H | CCC(O)[CH][N+](=O)[O-] + [H] | 414 |
| C-H | C[CH]C(O)C[N+](=O)[O-] + [H] | 419 |
| C-H | [CH2]CC(O)C[N+](=O)[O-] + [H] | 427 |
| O-H | CCC([O])C[N+](=O)[O-] + [H] | 453 |